# Calculated geometry and vibrations (gas phase, Å, at the energy minimum)

## N#CC/C=C/O, C4H5NO

11
N#CC/C=C/O C4H5NO
H -1.686 -0.434 -0.192
C 1.464 0.743 -0.951
H -1.592 -1.126 2.023
C -0.645 -0.177 -0.038
H 0.046 -0.279 -2.068
C 0.066 0.413 -1.225
O -0.677 -0.922 2.236
H 0.964 -0.151 1.343
N 2.566 0.997 -0.715
C -0.071 -0.391 1.145
H -0.433 1.325 -1.557

Harmonic vibrations (cm^-1): 130, 130, 249, 312, 358, 442, 461, 681, 785, 877, 960, 983, 1046, 1150, 1243, 1252, 1345, 1363, 1409, 1485, 1734, 2303, 3049, 3084, 3164, 3212, 3824
Zero-point energy: 52.9 kcal/mol
Entropy at 298.15 K (vibrations below 60 cm^-1 counted as 60): 330.2 J/(mol K)
Rotational constants (GHz): 8.367, 2.025, 1.647

## CN[C@@]1(S(=O)(=O)COC)COCCC[C@@H]1C, C10H21NO4S

37
CN[C@@]1(S(=O)(=O)COC)COCCC[C@@H]1C C10H21NO4S
H 0.616 2.830 0.285
C 1.759 -0.536 -2.025
H 3.144 2.788 -0.055
H -1.058 0.756 -2.041
C -0.611 1.203 -1.155
H -2.249 -2.926 1.790
H 2.826 -0.737 -2.133
C 0.226 -0.413 2.204
H -3.284 -1.848 -0.520
H -0.367 -1.324 2.288
C -3.091 -2.253 1.937
H 2.221 0.907 1.102
H 0.154 0.148 3.134
H -2.951 -0.102 -0.496
C -2.684 -1.061 -0.052
O -0.489 -2.524 0.167
H 1.649 -1.195 -0.009
O -1.182 -1.634 -2.053
H 1.212 3.843 -1.045
N -0.201 0.472 1.123
H 3.432 0.333 -0.025
C -0.014 0.092 -0.258
O 0.288 2.157 -1.651
O -2.849 -0.988 1.325
H -1.402 1.700 -0.577
C 1.106 2.818 -0.692
H 2.855 2.079 -1.634
H 1.215 -1.401 -2.395
H 1.264 -0.701 2.067
S -1.011 -1.447 -0.635
H -1.159 0.752 1.282
C 1.462 -0.264 -0.549
C 2.462 2.145 -0.618
H 1.510 0.318 -2.649
C 2.433 0.772 0.043
H -3.998 -2.700 1.526
H -3.232 -2.056 2.995

Harmonic vibrations (cm^-1): 39, 74, 82, 118, 149, 151, 167, 180, 189, 206, 216, 223, 226, 232, 238, 284, 298, 314, 337, 359, 387, 416, 423, 453, 466, 508, 530, 563, 574, 702, 718, 743, 797, 833, 876, 898, 928, 934, 964, 977, 1004, 1010, 1050, 1067, 1095, 1104, 1148, 1152, 1161, 1161, 1172, 1187, 1192, 1214, 1232, 1252, 1256, 1285, 1305, 1322, 1331, 1351, 1356, 1361, 1385, 1397, 1415, 1418, 1428, 1441, 1455, 1467, 1478, 1485, 1488, 1496, 1498, 1504, 1505, 1510, 1512, 1525, 1527, 1544, 2968, 3023, 3027, 3030, 3036, 3039, 3046, 3048, 3050, 3077, 3095, 3105, 3111, 3113, 3114, 3115, 3126, 3145, 3154, 3160, 3546
Zero-point energy: 201.8 kcal/mol
Entropy at 298.15 K (vibrations below 60 cm^-1 counted as 60): 547.7 J/(mol K)
Rotational constants (GHz): 0.844, 0.363, 0.341

## C[S@@](=O)[C@H](Cl)CCB(O)O, C4H10BClO3S

20
C[S@@](=O)[C@H](Cl)CCB(O)O C4H10BClO3S
C 1.121 -0.300 0.311
H 1.686 -1.156 0.685
H -0.699 -3.696 -1.375
S -1.122 1.359 1.059
H -1.998 -0.693 -0.736
B -0.450 -1.795 -1.146
O -1.775 -1.622 -0.914
H 0.799 2.739 1.347
H -0.508 3.520 0.419
H -0.614 -0.880 1.489
Cl 0.788 0.324 2.934
H 0.525 2.307 -0.380
O 0.016 -3.056 -1.387
H 1.464 -0.873 -1.711
H 1.816 0.541 0.297
O -1.909 1.020 -0.163
C 0.599 -0.609 -1.102
H 0.153 0.288 -1.535
C 0.047 -0.025 1.350
C 0.063 2.606 0.557

Harmonic vibrations (cm^-1): 58, 86, 94, 144, 160, 187, 208, 234, 279, 310, 336, 357, 386, 450, 467, 600, 634, 684, 708, 761, 775, 849, 856, 950, 958, 978, 986, 1044, 1081, 1098, 1144, 1160, 1195, 1226, 1294, 1332, 1343, 1363, 1419, 1450, 1457, 1471, 1477, 1507, 3045, 3053, 3055, 3083, 3099, 3106, 3162, 3168, 3607, 3847
Zero-point energy: 96.9 kcal/mol
Entropy at 298.15 K (vibrations below 60 cm^-1 counted as 60): 446.7 J/(mol K)
Rotational constants (GHz): 1.329, 0.672, 0.544